Computed conformers (isolated molecules, atoms numbered as in the SMILES, hydrogens last, machine-learned potential, ±0.1 kcal/mol)

CS/C=C/[C@H](C=O)N(C)C

conformer: shape | energy above the lowest (kcal/mol)
1: C1-S2-C3-C4 -177°; C3-C4-C5-C6 -107°; C4-C5-C6-O7 107°; C4-C5-N8-C9 179° | 0.00
2: C1-S2-C3-C4 -176°; C3-C4-C5-C6 88°; C4-C5-C6-O7 100°; C4-C5-N8-C9 173° | 0.27
3: C1-S2-C3-C4 -155°; C3-C4-C5-C6 -141°; C4-C5-C6-O7 9°; C4-C5-N8-C9 54° | 0.50
4: C1-S2-C3-C4 151°; C3-C4-C5-C6 -100°; C4-C5-C6-O7 -110°; C4-C5-N8-C9 -58° | 1.13
5: C1-S2-C3-C4 153°; C3-C4-C5-C6 33°; C4-C5-C6-O7 14°; C4-C5-N8-C9 60° | 1.70

CC(=O)Cc1cccc(C(F)(F)Oc2ccc[nH]2)c1

1: C1-C2-C4-C5 166°; C2-C4-C5-C6 -108°; C8-C9-C10-F11 -131°; C9-C10-O13-C14 -52°; C10-O13-C14-C15 -84°; hydrogen bond N18-H···O3 2.08 Å | 0.00
2: C1-C2-C4-C5 -70°; C2-C4-C5-C6 -71°; C8-C9-C10-F11 -109°; C9-C10-O13-C14 -49°; C10-O13-C14-C15 124° | 3.26
3: C1-C2-C4-C5 -66°; C2-C4-C5-C6 -80°; C8-C9-C10-F11 -99°; C9-C10-O13-C14 -53°; C10-O13-C14-C15 -25° | 3.78
4: C1-C2-C4-C5 -77°; C2-C4-C5-C6 -62°; C8-C9-C10-F11 74°; C9-C10-O13-C14 -179°; C10-O13-C14-C15 94° | 4.12

O=C(O)[C@H]1CCC[C@H](c2ccccc2)O1

1: O1-C2-O3-H16 -178°; O1-C2-C4-C5 28°; C7-C8-C9-C10 -78°; C2 on C4 axial; C9 on C8 equatorial; hydrogen bond O3-H···O15 2.02 Å | 0.00
2: O1-C2-O3-H16 -1°; O1-C2-C4-C5 -122°; C7-C8-C9-C10 -80°; C2 on C4 axial; C9 on C8 equatorial | 0.73
3: O1-C2-O3-H16 1°; O1-C2-C4-C5 30°; C7-C8-C9-C10 -88°; C2 on C4 axial; C9 on C8 equatorial | 1.02
4: O1-C2-O3-H16 -1°; O1-C2-C4-C5 -127°; C7-C8-C9-C10 -8°; C2 on C4 axial; C9 on C8 equatorial | 1.61
5: O1-C2-O3-H16 -180°; O1-C2-C4-C5 42°; C7-C8-C9-C10 107°; hydrogen bond O3-H···O15 1.93 Å | 3.73

O=C(O)[C@H]1CCC[C@@H](c2ccccc2)O1

1: O1-C2-O3-H16 180°; O1-C2-C4-C5 57°; C7-C8-C9-C10 -170°; C2 on C4 equatorial; C9 on C8 equatorial; hydrogen bond O3-H···O15 1.89 Å | 0.00
2: O1-C2-O3-H16 1°; O1-C2-C4-C5 -105°; C7-C8-C9-C10 -75°; C2 on C4 equatorial; C9 on C8 equatorial | 1.02
3: O1-C2-O3-H16 0°; O1-C2-C4-C5 76°; C7-C8-C9-C10 -77°; C2 on C4 equatorial; C9 on C8 equatorial | 1.10
4: O1-C2-O3-H16 -1°; O1-C2-C4-C5 13°; C7-C8-C9-C10 171°; C2 on C4 equatorial; C9 on C8 equatorial | 2.53